A relaxed molecule, computed positions (Å). Atoms in the order of the SMILES, hydrogens last

19
C6H9NO3
C 2.207 0.863 2.107
C 1.994 0.101 0.813
C 0.948 -0.977 0.940
O 0.356 -1.239 1.957
N 0.777 -1.747 -0.235
C -0.150 -1.484 -1.039
O -1.006 -0.428 -0.829
C -2.010 -0.234 -1.755
C -2.852 0.931 -1.350
O -2.149 -0.920 -2.723
H 2.961 1.635 1.971
H 1.283 1.332 2.436
H 2.534 0.193 2.898
H 2.913 -0.376 0.467
H 1.678 0.763 0.003
H -0.337 -2.052 -1.939
H -3.291 0.734 -0.373
H -3.627 1.088 -2.089
H -2.227 1.817 -1.258

SMILES: CCC(=O)/N=C\OC(C)=O